Calculated forces (eV/Å, ±0.009) and positions (Å), a distorted molecule. Atoms in the order of the SMILES, hydrogens last

## COc1ccc(C(Cl)Cl)cc1

Energy above the relaxed shape: 1.170 eV

atom	Fx (eV/Å)	Fy (eV/Å)	Fz (eV/Å)	x (Å)	y (Å)	z (Å)
C1	-4.679	-3.659	-1.467	-1.935	1.588	-2.281
O2	0.578	-0.862	1.140	-1.528	0.254	-2.034
C3	-1.850	-2.617	-2.177	-0.693	0.042	-0.940
C4	0.369	-0.114	-1.787	-0.356	-1.333	-0.662
C5	-0.970	5.862	0.646	0.555	-1.678	0.307
C6	-1.104	-1.959	-1.285	1.043	-0.563	1.162
C7	-0.395	1.737	-1.235	1.939	-0.932	2.335
Cl8	-0.181	0.113	0.194	3.481	-1.627	1.771
Cl9	-0.487	-0.930	0.503	1.170	-1.929	3.516
C10	0.841	-1.760	0.676	0.587	0.738	0.902
C11	0.915	4.074	1.738	-0.287	1.023	-0.162
H12	3.940	3.052	-1.345	-1.143	2.129	-2.472
H13	1.378	0.653	1.568	-2.639	1.451	-3.199
H14	-0.548	0.138	0.825	-2.493	2.027	-1.489
H15	-0.106	0.616	0.867	-0.651	-2.079	-1.434
H16	0.987	-3.171	0.519	0.825	-2.626	0.493
H17	0.808	0.182	0.162	2.094	-0.001	2.855
H18	-0.008	0.652	0.126	0.951	1.487	1.570
H19	0.511	-2.010	0.333	-0.581	2.122	-0.342